Calculated positions (Å), a relaxed molecule. Atoms in no particular order

Positions:
F1 2.849 1.238 -0.980
H2 -0.477 -1.533 3.815
H3 -0.918 -0.141 2.791
C4 -0.103 -0.774 3.134
H5 -2.688 -0.161 -3.427
O6 -0.587 -2.299 1.038
F7 1.464 2.638 -0.103
C8 -2.144 -0.418 -2.530
H9 -0.817 -0.940 -0.411
C10 -0.368 -0.107 -0.940
C11 1.560 1.567 -0.895
C12 1.218 -0.096 0.931
O13 2.100 0.403 1.583
F14 1.179 1.952 -2.117
H15 -2.501 -1.254 -1.946
S16 0.570 -1.671 1.723
H17 -0.711 1.104 -2.747
C18 -1.058 0.275 -2.156
H19 0.691 -0.195 3.598
C20 0.739 0.416 -0.363

Bonds of each atom but hydrogen, with their lengths:
F1: C11 1.333
C4: H2 1.086, H3 1.087, S16 1.802, H19 1.087
O6: S16 1.484
F7: C11 1.335
C8: H5 1.080, H15 1.080, C18 1.341
C10: H9 1.084, C18 1.449, C20 1.353
C11: F1 1.333, F7 1.335, F14 1.337, C20 1.511
C12: O13 1.205, S16 1.878, C20 1.472
O13: C12 1.205
F14: C11 1.337
S16: C4 1.802, O6 1.484, C12 1.878
C18: C8 1.341, C10 1.449, H17 1.076
C20: C10 1.353, C11 1.511, C12 1.472

Double bonds: O6=S16, C8=C18, C10=C20, C12=O13

SMILES: C=C/C=C(/C(=O)[S@@](C)=O)C(F)(F)F

Atoms in the order of the SMILES: C8, C18, C10, C20, C12, O13, S16, C4, O6, C11, F7, F1, F14